**Computed bond dissociation enthalpies (isolated molecules, 298.15 K, some bonds left out, machine-learned potential, ±3 kJ/mol)**

CC(Cl)CCC(C)(CB(O)O)C(=Cc1onnc1Cl)C(=O)O

bond	radicals formed	bond dissociation enthalpy (kJ/mol)
B-O	CC(Cl)CCC(C)(C[B]O)C(=Cc1onnc1Cl)C(=O)O + [OH]	616.7
O-H	CC(Cl)CCC(C)(CB([O])O)C(=Cc1onnc1Cl)C(=O)O + [H]	473.8
O-H	CC(Cl)CCC(C)(CB(O)O)C(=Cc1onnc1Cl)C([O])=O + [H]	457.2
C-H	CC(Cl)CCC(C)(CB(O)O)C(=[C]c1onnc1Cl)C(=O)O + [H]	426.9
C-H	[CH2]C(Cl)CCC(C)(CB(O)O)C(=Cc1onnc1Cl)C(=O)O + [H]	425.9
C-Cl	CC(Cl)CCC(C)(CB(O)O)C(=Cc1[c]nno1)C(=O)O + [Cl]	425.5
C-B	[CH2]C(C)(CCC(C)Cl)C(=Cc1onnc1Cl)C(=O)O + O[B]O	424.5
C-H	[CH2]C(CCC(C)Cl)(CB(O)O)C(=Cc1onnc1Cl)C(=O)O + [H]	420.9
C-H	CC(Cl)C[CH]C(C)(CB(O)O)C(=Cc1onnc1Cl)C(=O)O + [H]	409.5
C-H	CC(Cl)CCC(C)([CH]B(O)O)C(=Cc1onnc1Cl)C(=O)O + [H]	402.8
C-H	CC(Cl)[CH]CC(C)(CB(O)O)C(=Cc1onnc1Cl)C(=O)O + [H]	398.4
C-C	CC(Cl)CCC(C)([C]=Cc1onnc1Cl)CB(O)O + O=[C]O	397.7
C-C	C[C](CCC(C)Cl)CB(O)O + O=C(O)[C]=Cc1onnc1Cl	397.2
C-O	CC(Cl)CCC(C)(CB(O)O)C([C]=O)=Cc1onnc1Cl + [OH]	394.5
C-H	C[C](Cl)CCC(C)(CB(O)O)C(=Cc1onnc1Cl)C(=O)O + [H]	392.8
C-C	[CH2]C(C)Cl + [CH2]C(C)(CB(O)O)C(=Cc1onnc1Cl)C(=O)O	373.1
C-C	[CH3] + CC(CC[CH]Cl)(CB(O)O)C(=Cc1onnc1Cl)C(=O)O	365.3
C-C	C[CH]Cl + [CH2]CC(C)(CB(O)O)C(=Cc1onnc1Cl)C(=O)O	363.7
C-Cl	C[CH]CCC(C)(CB(O)O)C(=Cc1onnc1Cl)C(=O)O + [Cl]	353.6
C-C	[CH2]CC(C)Cl + C[C](CB(O)O)C(=Cc1onnc1Cl)C(=O)O	266.5
C-C	CC(Cl)CC[C](CB(O)O)C(=Cc1onnc1Cl)C(=O)O + [CH3]	260.7
C-C	C[C](CCC(C)Cl)C(=Cc1onnc1Cl)C(=O)O + [CH2]B(O)O	253.4

CC(Cl)OC(=O)c1nnoc1S(N)(=O)=O

bond	radicals formed	bond dissociation enthalpy (kJ/mol)
C-C	CC(Cl)O[C]=O + NS(=O)(=O)c1[c]nno1	482.7
N-H	CC(Cl)OC(=O)c1nnoc1S([NH])(=O)=O + [H]	465.8
C-H	[CH2]C(Cl)OC(=O)c1nnoc1S(N)(=O)=O + [H]	431.6
C-O	CC([O])Cl + NS(=O)(=O)c1onnc1[C]=O	417.2
C-H	C[C](Cl)OC(=O)c1nnoc1S(N)(=O)=O + [H]	416.4
C-C	[CH3] + NS(=O)(=O)c1onnc1C(=O)O[CH]Cl	390.2
C-O	C[CH]Cl + NS(=O)(=O)c1onnc1C([O])=O	386.4
N-S	CC(Cl)OC(=O)c1nnoc1[S](=O)=O + [NH2]	351.6
C-Cl	C[CH]OC(=O)c1nnoc1S(N)(=O)=O + [Cl]	345.6

CC(Cl)Oc1nc(CC(O)OC(F)(F)F)cc(NC(=O)CCN)n1

bond	radicals formed	bond dissociation enthalpy (kJ/mol)
C-F	CC(Cl)Oc1nc(CC(O)O[C](F)F)cc(NC(=O)CCN)n1 + [F]	533.2
C-H	CC(Cl)Oc1nc(CC(O)OC(F)(F)F)[c]c(NC(=O)CCN)n1 + [H]	487.9
C-N	CC(Cl)Oc1n[c]cc(CC(O)OC(F)(F)F)n1 + [NH]C(=O)CCN	471.3
O-H	CC(Cl)Oc1nc(CC([O])OC(F)(F)F)cc(NC(=O)CCN)n1 + [H]	460.6
N-H	CC(Cl)Oc1nc(CC(O)OC(F)(F)F)cc([N]C(=O)CCN)n1 + [H]	449.0
C-O	CC([O])Cl + NCCC(=O)Nc1cc(CC(O)OC(F)(F)F)n[c]n1	444.8
C-C	CC(Cl)Oc1n[c]cc(NC(=O)CCN)n1 + [CH2]C(O)OC(F)(F)F	437.7
C-O	CC(Cl)Oc1nc(CC([O])O)cc(NC(=O)CCN)n1 + F[C](F)F	437.4
C-O	CC(Cl)Oc1nc(C[CH]OC(F)(F)F)cc(NC(=O)CCN)n1 + [OH]	432.4
C-H	[CH2]C(Cl)Oc1nc(CC(O)OC(F)(F)F)cc(NC(=O)CCN)n1 + [H]	430.2
C-O	CC(Cl)Oc1nc(C[CH]O)cc(NC(=O)CCN)n1 + [O]C(F)(F)F	417.3
N-H	CC(Cl)Oc1nc(CC(O)OC(F)(F)F)cc(NC(=O)CC[NH])n1 + [H]	416.2
C-H	C[C](Cl)Oc1nc(CC(O)OC(F)(F)F)cc(NC(=O)CCN)n1 + [H]	412.0
C-H	CC(Cl)Oc1nc(CC(O)OC(F)(F)F)cc(NC(=O)[CH]CN)n1 + [H]	403.6
C-H	CC(Cl)Oc1nc(C[C](O)OC(F)(F)F)cc(NC(=O)CCN)n1 + [H]	402.7
C-H	CC(Cl)Oc1nc([CH]C(O)OC(F)(F)F)cc(NC(=O)CCN)n1 + [H]	390.6
C-C	[CH3] + NCCC(=O)Nc1cc(CC(O)OC(F)(F)F)nc(O[CH]Cl)n1	384.3
C-N	CC(Cl)Oc1nc([NH])cc(CC(O)OC(F)(F)F)n1 + NCC[C]=O	383.2
C-C	CC(Cl)Oc1nc(CC(O)OC(F)(F)F)cc(N[C]=O)n1 + [CH2]CN	376.0
C-H	CC(Cl)Oc1nc(CC(O)OC(F)(F)F)cc(NC(=O)C[CH]N)n1 + [H]	373.3
C-N	[CH2]CC(=O)Nc1cc(CC(O)OC(F)(F)F)nc(OC(C)Cl)n1 + [NH2]	360.4
C-Cl	C[CH]Oc1nc(CC(O)OC(F)(F)F)cc(NC(=O)CCN)n1 + [Cl]	350.2
C-C	[CH2]c1cc(NC(=O)CCN)nc(OC(C)Cl)n1 + O[CH]OC(F)(F)F	348.1
C-O	C[CH]Cl + NCCC(=O)Nc1cc(CC(O)OC(F)(F)F)nc([O])n1	339.1
C-C	[CH2]C(=O)Nc1cc(CC(O)OC(F)(F)F)nc(OC(C)Cl)n1 + [CH2]N	329.2

CC(Cl)c1c(N(C)c2ccccc2S(C)(=O)=O)ncc2[nH]nnc12

bond	radicals formed	bond dissociation enthalpy (kJ/mol)
C-H	CC(Cl)c1c(N(C)c2ccc[c]c2S(C)(=O)=O)ncc2[nH]nnc12 + [H]	480.2
C-H	CC(Cl)c1c(N(C)c2cc[c]cc2S(C)(=O)=O)ncc2[nH]nnc12 + [H]	476.0
C-H	CC(Cl)c1c(N(C)c2[c]cccc2S(C)(=O)=O)ncc2[nH]nnc12 + [H]	474.5
C-H	CC(Cl)c1c(N(C)c2c[c]ccc2S(C)(=O)=O)ncc2[nH]nnc12 + [H]	471.5
C-H	CC(Cl)c1c(N(C)c2ccccc2S(C)(=O)=O)n[c]c2[nH]nnc12 + [H]	444.8
C-H	[CH2]S(=O)(=O)c1ccccc1N(C)c1ncc2[nH]nnc2c1C(C)Cl + [H]	435.4
C-H	[CH2]C(Cl)c1c(N(C)c2ccccc2S(C)(=O)=O)ncc2[nH]nnc12 + [H]	425.3
C-C	C[CH]Cl + CN(c1[c]c2nn[nH]c2cn1)c1ccccc1S(C)(=O)=O	414.5
N-H	CC(Cl)c1c(N(C)c2ccccc2S(C)(=O)=O)ncc2c1N=N[N]2 + [H]	401.6
C-H	[CH2]N(c1ccccc1S(C)(=O)=O)c1ncc2[nH]nnc2c1C(C)Cl + [H]	389.2
C-H	C[C](Cl)c1c(N(C)c2ccccc2S(C)(=O)=O)ncc2[nH]nnc12 + [H]	375.9
C-N	C[N]c1ncc2[nH]nnc2c1C(C)Cl + CS(=O)(=O)c1[c]cccc1	360.6
C-N	CC(Cl)c1[c]ncc2[nH]nnc12 + C[N]c1ccccc1S(C)(=O)=O	358.6
C-S	CC(Cl)c1c(N(C)c2[c]cccc2)ncc2[nH]nnc12 + C[S](=O)=O	338.4
C-C	[CH3] + CN(c1ccccc1S(C)(=O)=O)c1ncc2[nH]nnc2c1[CH]Cl	322.1
C-S	CC(Cl)c1c(N(C)c2ccccc2[S](=O)=O)ncc2[nH]nnc12 + [CH3]	304.4
C-Cl	C[CH]c1c(N(C)c2ccccc2S(C)(=O)=O)ncc2[nH]nnc12 + [Cl]	286.0
C-N	CC(Cl)c1c([N]c2ccccc2S(C)(=O)=O)ncc2[nH]nnc12 + [CH3]	273.2

CC(Cl)c1cc(Cl)c(S(C)(=O)=O)c(NO)c1

bond	radicals formed	bond dissociation enthalpy (kJ/mol)
C-H	CC(Cl)c1[c]c(Cl)c(S(C)(=O)=O)c(NO)c1 + [H]	483.4
C-H	CC(Cl)c1[c]c(NO)c(S(C)(=O)=O)c(Cl)c1 + [H]	478.7
C-H	[CH2]S(=O)(=O)c1c(Cl)cc(C(C)Cl)cc1NO + [H]	434.9
C-H	[CH2]C(Cl)c1cc(Cl)c(S(C)(=O)=O)c(NO)c1 + [H]	426.2
C-C	C[CH]Cl + CS(=O)(=O)c1c(Cl)c[c]cc1NO	419.5
C-Cl	CC(Cl)c1c[c]c(S(C)(=O)=O)c(NO)c1 + [Cl]	382.3
C-H	C[C](Cl)c1cc(Cl)c(S(C)(=O)=O)c(NO)c1 + [H]	360.3
C-N	CC(Cl)c1c[c]c(S(C)(=O)=O)c(Cl)c1 + [NH]O	359.9
N-H	CC(Cl)c1cc(Cl)c(S(C)(=O)=O)c([N]O)c1 + [H]	344.8
C-S	CC(Cl)c1cc(Cl)[c]c(NO)c1 + C[S](=O)=O	337.9
C-C	[CH3] + CS(=O)(=O)c1c(Cl)cc([CH]Cl)cc1NO	325.3
O-H	CC(Cl)c1cc(Cl)c(S(C)(=O)=O)c(N[O])c1 + [H]	302.6
C-Cl	C[CH]c1cc(Cl)c(S(C)(=O)=O)c(NO)c1 + [Cl]	302.2
C-S	CC(Cl)c1cc(Cl)c([S](=O)=O)c(NO)c1 + [CH3]	296.5
N-O	CC(Cl)c1cc([NH])c(S(C)(=O)=O)c(Cl)c1 + [OH]	225.5

CC(Cl)c1ccc2c(c1)C(C(C)(C)C)CC2F

bond	radicals formed	bond dissociation enthalpy (kJ/mol)
C-H	CC(Cl)c1c[c]c2c(c1)C(C(C)(C)C)CC2F + [H]	475.7
C-H	CC(Cl)c1[c]cc2c(c1)C(C(C)(C)C)CC2F + [H]	472.8
C-H	CC(Cl)c1[c]c2c(cc1)C(F)CC2C(C)(C)C + [H]	470.0
C-H	[CH2]C(Cl)c1ccc2c(c1)C(C(C)(C)C)CC2F + [H]	426.3
C-H	[CH2]C(C)(C)C1CC(F)c2ccc(C(C)Cl)cc21 + [H]	426.0
C-F	CC(Cl)c1ccc2c(c1)C(C(C)(C)C)C[CH]2 + [F]	423.4
C-C	C[CH]Cl + CC(C)(C)C1CC(F)c2cc[c]cc21	419.0
C-H	CC(Cl)c1ccc2c(c1)C(C(C)(C)C)[CH]C2F + [H]	410.5
C-H	CC(Cl)c1ccc2c(c1)C(C(C)(C)C)C[C]2F + [H]	368.9
C-H	CC(Cl)c1ccc2c(c1)[C](C(C)(C)C)CC2F + [H]	365.7
C-H	C[C](Cl)c1ccc2c(c1)C(C(C)(C)C)CC2F + [H]	362.0
C-C	C[C](C)C1CC(F)c2ccc(C(C)Cl)cc21 + [CH3]	359.1
C-C	[CH3] + CC(C)(C)C1CC(F)c2ccc([CH]Cl)cc21	323.2
C-C	CC(Cl)c1ccc2c(c1)[CH]CC2F + C[C](C)C	310.4
C-Cl	C[CH]c1ccc2c(c1)C(C(C)(C)C)CC2F + [Cl]	309.3